## Reaction enthalpies from bond strengths, computed (gas phase, 298.15 K, bond dissociation enthalpies in kJ/mol, from a machine-learned potential, ±2 kJ/mol)

C=CC(=O)OCCCl + O (water) → C=CC(=O)O (acrylic acid) + OCCCl; broken C-O in C=CC(=O)OCCCl 415.6, O-H in O (water) 496.4; formed C-O in C=CC(=O)O (acrylic acid) 455.4, O-H in OCCCl 446.4; ΔH 912.0 - 901.8 = 10.2 kJ/mol

C=CC(=O)OCCF + F (hydrogen fluoride) → C=CC(=O)OCF + CF (fluoromethane); broken C-C in C=CC(=O)OCCF 378.2, F-H in F (hydrogen fluoride) 570.3; formed C-F in C=CC(=O)OCF 478.7, C-H in CF (fluoromethane) 422.7; ΔH 948.5 - 901.4 = 47.1 kJ/mol